Relaxed molecules, calculated positions (Å). Atoms in the order of the SMILES, hydrogens last

C=C/C=C(\NC(C)=O)C(=O)CC(C)=O:

atom	x (Å)	y (Å)	z (Å)
C1	2.927	-0.115	-2.715
C2	1.741	-0.489	-2.218
C3	1.315	-0.090	-0.895
C4	0.158	-0.418	-0.282
N5	-0.897	-1.132	-0.871
C6	-1.511	-0.765	-2.053
C7	-2.834	-1.449	-2.292
O8	-1.036	0.036	-2.828
C9	-0.087	-0.113	1.148
O10	-1.104	-0.522	1.684
C11	0.945	0.672	1.934
C12	0.498	0.876	3.372
C13	-0.573	1.902	3.611
O14	1.011	0.244	4.265
H15	3.595	0.524	-2.150
H16	3.252	-0.434	-3.693
H17	1.080	-1.113	-2.799
H18	2.024	0.499	-0.326
H19	-1.503	-1.555	-0.183
H20	-2.965	-1.593	-3.360
H21	-2.906	-2.404	-1.776
H22	-3.631	-0.797	-1.935
H23	1.887	0.126	1.941
H24	1.107	1.635	1.445
H25	-1.438	1.685	2.987
H26	-0.857	1.901	4.659
H27	-0.198	2.888	3.332

N#C/C=C\C=C/B(O)O:

atom	x (Å)	y (Å)	z (Å)
N1	-3.306	-2.508	-1.099
C2	-2.157	-2.351	-1.066
C3	-0.741	-2.170	-1.031
C4	-0.162	-1.068	-0.514
C5	-0.910	0.036	0.055
C6	-0.370	1.155	0.581
B7	1.132	1.547	0.713
O8	1.374	2.770	1.270
O9	2.123	0.701	0.289
H10	-0.146	-2.970	-1.443
H11	0.915	-1.003	-0.521
H12	-1.990	-0.072	0.041
H13	-1.074	1.886	0.964
H14	2.297	3.015	1.349
H15	3.014	1.031	0.410

C=C[C@@H](O/C=C\COC)B(O)O:

atom	x (Å)	y (Å)	z (Å)
C1	-3.109	2.250	-0.270
C2	-1.867	2.133	0.194
C3	-1.172	0.825	0.383
O4	0.090	0.825	-0.323
C5	0.097	0.216	-1.530
C6	1.192	-0.428	-1.939
C7	2.392	-0.549	-1.040
O8	2.107	-1.194	0.200
C9	1.822	-2.571	0.040
B10	-0.821	0.416	1.887
O11	-1.733	0.704	2.856
O12	0.318	-0.240	2.190
H13	-3.589	3.213	-0.366
H14	-3.685	1.376	-0.549
H15	-1.302	3.016	0.471
H16	-1.807	0.029	-0.027
H17	-0.808	0.301	-2.123
H18	1.199	-0.864	-2.927
H19	2.767	0.434	-0.761
H20	3.194	-1.092	-1.547
H21	2.675	-3.089	-0.406
H22	0.943	-2.724	-0.589
H23	1.633	-2.974	1.031
H24	-1.444	0.381	3.712
H25	0.908	-0.394	1.432

COCCC(=S)c1ccc(Cl)cc1:

atom	x (Å)	y (Å)	z (Å)
C1	-2.817	2.035	-0.213
O2	-1.763	1.227	0.261
C3	-1.018	1.884	1.262
C4	0.134	0.987	1.675
C5	1.135	0.784	0.559
S6	2.133	2.010	0.150
C7	1.172	-0.522	-0.126
C8	0.038	-1.342	-0.170
C9	0.067	-2.559	-0.839
C10	1.246	-2.973	-1.443
Cl11	1.296	-4.499	-2.253
C12	2.390	-2.183	-1.405
C13	2.343	-0.960	-0.757
H14	-3.338	1.472	-0.982
H15	-2.434	2.964	-0.643
H16	-3.516	2.282	0.592
H17	-0.624	2.833	0.884
H18	-1.656	2.095	2.129
H19	-0.256	0.036	2.037
H20	0.653	1.475	2.498
H21	-0.887	-1.009	0.275
H22	-0.812	-3.182	-0.890
H23	3.297	-2.527	-1.876
H24	3.218	-0.329	-0.725

CC(=O)N/C=N/CCN:

atom	x (Å)	y (Å)	z (Å)
C1	-3.600	0.254	1.357
C2	-2.106	0.407	1.470
O3	-1.580	1.112	2.306
N4	-1.373	-0.300	0.544
C5	0.013	-0.277	0.501
N6	0.635	-0.953	-0.370
C7	2.081	-0.860	-0.356
C8	2.583	-0.258	-1.666
N9	2.162	1.111	-1.924
H10	-4.020	1.209	1.051
H11	-3.995	0.016	2.342
H12	-3.899	-0.513	0.648
H13	-1.834	-0.887	-0.130
H14	0.464	0.350	1.268
H15	2.486	-1.869	-0.253
H16	2.444	-0.259	0.488
H17	3.673	-0.291	-1.671
H18	2.235	-0.881	-2.490
H19	2.482	1.726	-1.187
H20	1.151	1.164	-1.930

C=C[C@@H](OC(=O)CCC#N)c1ccc(C)cc1:

atom	x (Å)	y (Å)	z (Å)
C1	1.846	-1.073	-3.065
C2	0.748	-1.483	-2.437
C3	0.440	-1.272	-0.987
O4	1.549	-0.555	-0.397
C5	1.710	-0.711	0.923
O6	1.049	-1.445	1.613
C7	2.834	0.156	1.427
C8	3.027	-0.029	2.927
C9	4.116	0.808	3.427
N10	4.981	1.478	3.800
C11	-0.838	-0.500	-0.770
C12	-1.071	0.690	-1.461
C13	-2.235	1.409	-1.242
C14	-3.201	0.959	-0.337
C15	-4.455	1.752	-0.104
C16	-2.963	-0.231	0.344
C17	-1.791	-0.953	0.134
H18	2.625	-0.536	-2.546
H19	1.981	-1.272	-4.118
H20	-0.027	-2.013	-2.977
H21	0.358	-2.235	-0.481
H22	2.602	1.193	1.184
H23	3.742	-0.095	0.879
H24	2.112	0.225	3.461
H25	3.247	-1.070	3.156
H26	-0.338	1.045	-2.173
H27	-2.405	2.331	-1.784
H28	-4.233	2.686	0.412
H29	-4.937	2.007	-1.047
H30	-5.165	1.194	0.502
H31	-3.698	-0.597	1.048
H32	-1.608	-1.865	0.688

c1coc(-n2cccc2)c1:

atom	x (Å)	y (Å)	z (Å)
C1	-2.286	-1.697	0.830
C2	-1.511	-1.512	1.921
O3	-0.429	-0.729	1.606
C4	-0.545	-0.430	0.296
N5	0.461	0.363	-0.228
C6	1.546	0.855	0.466
C7	2.307	1.585	-0.406
C8	1.666	1.540	-1.677
C9	0.534	0.782	-1.538
C10	-1.657	-0.987	-0.247
H11	-3.195	-2.269	0.787
H12	-1.564	-1.837	2.942
H13	1.669	0.637	1.510
H14	3.221	2.096	-0.162
H15	1.995	2.008	-2.588
H16	-0.223	0.502	-2.248
H17	-1.988	-0.908	-1.266

CO/C(C[Si](C)(C)C)=N\CCO:

atom	x (Å)	y (Å)	z (Å)
C1	-1.167	-0.901	-2.566
O2	-1.595	-0.588	-1.247
C3	-0.771	-0.846	-0.192
C4	0.679	-1.113	-0.431
Si5	1.720	0.471	-0.359
C6	1.538	1.225	1.333
C7	1.146	1.688	-1.656
C8	3.494	-0.015	-0.679
N9	-1.229	-0.768	0.988
C10	-2.631	-0.413	1.164
C11	-2.930	-0.466	2.648
O12	-2.030	0.353	3.370
H13	-0.297	-0.316	-2.859
H14	-0.950	-1.964	-2.668
H15	-2.003	-0.646	-3.211
H16	0.863	-1.643	-1.364
H17	1.028	-1.746	0.386
H18	1.851	0.527	2.110
H19	2.149	2.125	1.421
H20	0.501	1.498	1.530
H21	1.339	1.330	-2.668
H22	0.077	1.893	-1.564
H23	1.674	2.636	-1.539
H24	3.607	-0.491	-1.654
H25	3.853	-0.711	0.079
H26	4.145	0.861	-0.659
H27	-2.811	0.598	0.790
H28	-3.288	-1.090	0.612
H29	-3.934	-0.095	2.851
H30	-2.868	-1.503	2.995
H31	-1.158	0.110	3.039